Computed reaction thermochemistry (gas phase, 298.15 K, ±1 kcal/mol):

reaction: reaction enthalpy (kcal/mol); Gibbs energy of reaction (kcal/mol)
- C=C(COC=CC(F)(F)F)B(O)O + hydrogen chloride (Cl) → C=C(COCC(Cl)C(F)(F)F)B(O)O: -8.6; 3.1
- CSCOC(=O)C(N)Cc1ccccc1 + nitric acid (O[N+](=O)[O-]) → CSCOC(=O)C(N)Cc1cccc([N+](=O)[O-])c1 + water (O): -31.1; -29.3
- CC(C)c1cc(Br)on1 + chlorine (ClCl) → CC(CCl)c1cc(Br)on1 + hydrogen chloride (Cl): -27.9; -27.1
- O=C1NC(=O)C(c2ccc(F)cc2)C1CF + nitric acid (O[N+](=O)[O-]) → O=C1NC(=O)C(c2ccc(F)cc2[N+](=O)[O-])C1CF + water (O): -27.7; -25.2
- N#Cc1cccnc1-c1ccc(C(F)(F)F)cc1 + nitric acid (O[N+](=O)[O-]) → N#Cc1c([N+](=O)[O-])ccnc1-c1ccc(C(F)(F)F)cc1 + water (O): -20.7; -19.1